Geometry and vibrations, calculated (isolated molecules, Å, at the energy minimum)

CC(=O)N[C@H]1C(=O)N[C@@H]1C(N)=O, C6H9N3O3

Harmonic vibrations (cm^-1): 50, 57, 71, 83, 99, 135, 191, 228, 280, 323, 378, 413, 438, 451, 469, 532, 612, 628, 650, 655, 710, 738, 777, 910, 959, 1002, 1027, 1031, 1064, 1070, 1138, 1164, 1186, 1224, 1270, 1289, 1325, 1364, 1394, 1411, 1434, 1480, 1492, 1552, 1644, 1723, 1767, 1860, 3063, 3072, 3080, 3148, 3154, 3497, 3633, 3638, 3696
Zero-point energy: 102.5 kcal/mol
Entropy at 298.15 K (vibrations below 60 cm^-1 counted as 60): 463.0 J/(mol K)
Rotational constants (GHz): 1.206, 0.779, 0.500

21
CC(=O)N[C@H]1C(=O)N[C@@H]1C(N)=O C6H9N3O3
H 0.41 -3.61 0.35
H 3.27 0.31 1.08
C 1.98 1.12 -0.46
H -0.56 -2.15 0.19
H 0.55 -0.16 1.61
H -3.63 1.06 -1.10
C 1.42 -1.88 0.67
O 2.45 2.03 -1.10
H -2.68 2.46 -0.54
H -0.46 2.09 -0.66
C 1.17 -0.39 0.74
C -2.93 1.42 -0.34
H -3.42 1.34 0.62
N 0.31 -2.61 0.42
O -1.83 -0.70 -0.19
C 0.67 0.32 -0.55
H 0.65 -0.37 -1.40
C -1.73 0.51 -0.34
N -0.52 1.11 -0.48
O 2.53 -2.34 0.85
N 2.37 0.43 0.64

C/C=N/Cc1ccc(C)cc1, C10H13N

Harmonic vibrations (cm^-1): 16, 26, 49, 110, 150, 197, 257, 271, 328, 336, 383, 413, 474, 539, 579, 651, 715, 762, 816, 842, 854, 882, 925, 959, 987, 1001, 1024, 1042, 1065, 1071, 1093, 1130, 1164, 1201, 1232, 1240, 1250, 1320, 1338, 1368, 1393, 1417, 1420, 1445, 1484, 1488, 1494, 1496, 1503, 1556, 1625, 1666, 1732, 2983, 2996, 3038, 3039, 3055, 3102, 3104, 3126, 3152, 3164, 3168, 3181, 3196
Zero-point energy: 128.8 kcal/mol
Entropy at 298.15 K (vibrations below 60 cm^-1 counted as 60): 440.5 J/(mol K)
Rotational constants (GHz): 3.034, 0.481, 0.458

24
C/C=N/Cc1ccc(C)cc1 C10H13N
C 0.82 -0.97 -1.03
C 1.91 0.49 1.04
C 2.69 0.24 -0.09
H -1.37 -2.06 0.98
H 4.45 0.78 -1.20
N -2.29 -0.25 0.63
C -1.35 -1.28 0.21
H 4.20 1.72 0.27
H -5.27 0.60 0.18
C 2.12 -0.49 -1.12
C 0.05 -0.74 0.10
H -4.06 1.51 1.12
C -3.25 0.01 -0.15
H -1.64 -1.74 -0.74
H 2.32 1.07 1.86
H 0.39 -1.54 -1.85
C -4.27 1.05 0.16
H 2.70 -0.69 -2.02
H -4.28 1.81 -0.62
H 0.01 0.22 2.02
C 4.10 0.73 -0.17
H -3.36 -0.54 -1.10
H 4.78 0.07 0.37
C 0.61 0.01 1.14